Relaxed molecules, calculated positions (Å). Atoms in the order of the SMILES, hydrogens last

CC#C/C=C(/c1ccc(Cl)cc1)C1CC1

atom x y z
C1 -4.967 0.308 0.899
C2 -3.606 -0.128 0.607
C3 -2.474 -0.473 0.357
C4 -1.164 -0.929 0.046
C5 -0.104 -0.115 -0.151
C6 1.216 -0.673 -0.503
C7 1.625 -1.935 -0.057
C8 2.859 -2.461 -0.416
C9 3.704 -1.716 -1.227
Cl10 5.247 -2.363 -1.675
C11 3.335 -0.454 -1.673
C12 2.101 0.061 -1.300
C13 -0.254 1.368 -0.083
C14 -0.724 2.010 1.191
C15 0.700 2.183 0.745
H16 -5.474 -0.410 1.540
H17 -5.543 0.407 -0.019
H18 -4.963 1.272 1.403
H19 -1.044 -1.998 -0.072
H20 0.982 -2.506 0.598
H21 3.170 -3.432 -0.061
H22 4.006 0.113 -2.298
H23 1.816 1.047 -1.641
H24 -0.608 1.831 -0.997
H25 -0.912 1.353 2.026
H26 -1.393 2.853 1.112
H27 1.461 1.641 1.287
H28 1.008 3.146 0.366

Angles: C1–C2–C3 179°, C2–C3–C4 178°, C3–C4–C5 124°, C4–C5–C6 121°, C4–C5–C13 121°, C6–C5–C13 118°, C5–C6–C7 122°, C5–C6–C12 120°, C7–C6–C12 118°, C6–C7–C8 121°, C7–C8–C9 119°, C8–C9–Cl10 120°, C8–C9–C11 121°, Cl10–C9–C11 120°, C9–C11–C12 119°, C6–C12–C11 121°, C5–C13–C14 120°, C5–C13–C15 120°, C14–C13–C15 60°, C13–C14–C15 60°, C13–C15–C14 60°

CN(C)C/C(=N/O)N(C)C

atom x y z
C1 -0.631 -0.407 2.717
N2 -0.624 -0.083 1.302
C3 -1.986 0.063 0.815
C4 0.082 -1.118 0.558
C5 0.335 -0.701 -0.864
N6 -0.252 -1.449 -1.734
O7 0.064 -1.084 -3.060
N8 1.146 0.387 -1.141
C9 0.587 1.457 -1.957
C10 1.991 0.899 -0.075
H11 -1.154 0.373 3.266
H12 -1.128 -1.367 2.924
H13 0.393 -0.462 3.087
H14 -1.982 0.313 -0.243
H15 -2.478 0.866 1.362
H16 -2.573 -0.860 0.944
H17 1.031 -1.307 1.062
H18 -0.473 -2.066 0.533
H19 -0.393 -1.766 -3.556
H20 -0.029 2.130 -1.349
H21 -0.011 1.045 -2.760
H22 1.403 2.034 -2.389
H23 1.426 1.441 0.687
H24 2.719 1.571 -0.527
H25 2.540 0.089 0.396

Angles: C1–N2–C3 110°, C1–N2–C4 110°, C3–N2–C4 111°, N2–C4–C5 112°, C4–C5–N6 114°, C4–C5–N8 120°, N6–C5–N8 126°, C5–N6–O7 112°, C5–N8–C9 118°, C5–N8–C10 118°, C9–N8–C10 112°